Proton affinities, calculated (gas phase, 298.15 K, ±1.9 kJ/mol)

**CCNC(=O)NCBr**

ion formed: atom | proton affinity (kJ/mol)
CCNC(=[OH+])NCBr: O | 893

**CS(=O)(=O)CC=CBr**

CS(=O)(=[OH+])CC=CBr: O | 807